Computed conformers (isolated molecules, atoms numbered as in the SMILES, hydrogens last, ±0.004 eV)

CO[C@@]12CCC[C@]1(C(F)F)CCN(CCCc1cncnn1)C2

conformer	shape	energy above the lowest (eV)
1	C1-O2-C3-C4 76°; C6-C7-C8-F9 179°; C12-N13-C14-C15 60°; N13-C14-C15-C16 160°; C14-C15-C16-C17 -67°; O2 on C3 equatorial; C4 on C3 axial; C6 on C7 equatorial; C8 on C7 axial; C14 on N13 equatorial	0.000
2	C1-O2-C3-C4 166°; C6-C7-C8-F9 -173°; C12-N13-C14-C15 153°; N13-C14-C15-C16 -87°; C14-C15-C16-C17 56°; O2 on C3 axial; C4 on C3 equatorial; C6 on C7 axial; C8 on C7 equatorial; C14 on N13 equatorial	0.056
3	C1-O2-C3-C4 165°; C6-C7-C8-F9 48°; C12-N13-C14-C15 76°; N13-C14-C15-C16 -175°; C14-C15-C16-C17 66°; O2 on C3 axial; C4 on C3 equatorial; C6 on C7 axial; C8 on C7 equatorial; C14 on N13 equatorial	0.086
4	C1-O2-C3-C4 74°; C6-C7-C8-F9 -86°; C12-N13-C14-C15 -171°; N13-C14-C15-C16 54°; C14-C15-C16-C17 180°; O2 on C3 equatorial; C4 on C3 axial; C6 on C7 equatorial; C8 on C7 axial; C14 on N13 equatorial	0.096
5	C1-O2-C3-C4 67°; C6-C7-C8-F9 -178°; C12-N13-C14-C15 72°; N13-C14-C15-C16 57°; C14-C15-C16-C17 179°; O2 on C3 axial; C4 on C3 equatorial; C6 on C7 axial; C8 on C7 equatorial; C14 on N13 equatorial	0.141

O=CC/C(O)=C\Br

conformer	shape	energy above the lowest (eV)
1	O1-C2-C3-C4 13°; C2-C3-C4-O5 -45°; C3-C4-O5-H11 39°; hydrogen bond O5-H···O1 1.90 Å	0.000
2	O1-C2-C3-C4 -137°; C2-C3-C4-O5 81°; C3-C4-O5-H11 -177°	0.092
3	O1-C2-C3-C4 145°; C2-C3-C4-O5 73°; C3-C4-O5-H11 -176°	0.101
4	O1-C2-C3-C4 154°; C2-C3-C4-O5 80°; C3-C4-O5-H11 26°	0.196

Nc1ccc(C/C(O)=C\c2cccs2)cc1

conformer	shape	energy above the lowest (eV)
1	H17-N1-C2-C3 -157°; C4-C5-C6-C7 -72°; C5-C6-C7-O8 -45°; C6-C7-O8-H23 20°; C7-C9-C10-C11 38°	0.000
2	H17-N1-C2-C3 27°; C4-C5-C6-C7 64°; C5-C6-C7-O8 46°; C6-C7-O8-H23 -20°; C7-C9-C10-C11 -43°	0.002
3	H17-N1-C2-C3 27°; C4-C5-C6-C7 43°; C5-C6-C7-O8 65°; C6-C7-O8-H23 -18°; C7-C9-C10-C11 42°	0.023
4	H17-N1-C2-C3 156°; C4-C5-C6-C7 -119°; C5-C6-C7-O8 55°; C6-C7-O8-H23 -20°; C7-C9-C10-C11 54°	0.033

O=C(COC(F)(F)F)OC[SiH3]

conformer	shape	energy above the lowest (eV)
1	O1-C2-C3-O4 5°; C2-C3-O4-C5 94°; C3-O4-C5-F6 -174°; O1-C2-O9-C10 0°; C2-O9-C10-Si11 -178°	0.000
2	O1-C2-C3-O4 -168°; C2-C3-O4-C5 90°; C3-O4-C5-F6 -174°; O1-C2-O9-C10 3°; C2-O9-C10-Si11 87°	0.007
3	O1-C2-C3-O4 -160°; C2-C3-O4-C5 85°; C3-O4-C5-F6 -173°; O1-C2-O9-C10 4°; C2-O9-C10-Si11 91°	0.008
4	O1-C2-C3-O4 1°; C2-C3-O4-C5 180°; C3-O4-C5-F6 180°; O1-C2-O9-C10 0°; C2-O9-C10-Si11 180°	0.009
5	O1-C2-C3-O4 -9°; C2-C3-O4-C5 -93°; C3-O4-C5-F6 172°; O1-C2-O9-C10 0°; C2-O9-C10-Si11 87°	0.013

O=C(Nc1ccnnc1)C1(NCc2cnccn2)CC1

conformer	shape	energy above the lowest (eV)
1	O1-C2-N3-C4 -10°; C2-N3-C4-C5 8°; O1-C2-C10-N11 173°; C2-C10-N11-C12 -99°; C10-N11-C12-C13 67°; hydrogen bond N3-H···N11 2.11 Å	0.000
2	O1-C2-N3-C4 0°; C2-N3-C4-C5 1°; O1-C2-C10-N11 -173°; C2-C10-N11-C12 69°; C10-N11-C12-C13 -141°; hydrogen bond N3-H···N18 2.14 Å	0.034
3	O1-C2-N3-C4 0°; C2-N3-C4-C5 3°; O1-C2-C10-N11 -169°; C2-C10-N11-C12 89°; C10-N11-C12-C13 169°; hydrogen bond N3-H···N11 2.10 Å	0.050
4	O1-C2-N3-C4 -2°; C2-N3-C4-C5 -180°; O1-C2-C10-N11 176°; C2-C10-N11-C12 -87°; C10-N11-C12-C13 151°; hydrogen bond N3-H···N11 2.13 Å	0.087

COc1ccc(COCOC[C@@H]2CO2)cc1

conformer	shape	energy above the lowest (eV)
1	C1-O2-C3-C4 -179°; C5-C6-C7-O8 -65°; C6-C7-O8-C9 -56°; C7-O8-C9-O10 -56°; O8-C9-O10-C11 -63°	0.000
2	C1-O2-C3-C4 -2°; C5-C6-C7-O8 74°; C6-C7-O8-C9 171°; C7-O8-C9-O10 -66°; O8-C9-O10-C11 -67°	0.021
3	C1-O2-C3-C4 1°; C5-C6-C7-O8 42°; C6-C7-O8-C9 170°; C7-O8-C9-O10 -67°; O8-C9-O10-C11 -65°	0.044
4	C1-O2-C3-C4 -1°; C5-C6-C7-O8 63°; C6-C7-O8-C9 64°; C7-O8-C9-O10 63°; O8-C9-O10-C11 65°	0.047
5	C1-O2-C3-C4 0°; C5-C6-C7-O8 34°; C6-C7-O8-C9 179°; C7-O8-C9-O10 -67°; O8-C9-O10-C11 -66°	0.077